Enthalpies of isomers, calculated (isolated molecules, 298.15 K)

C4H5BrO2 (±0.7 kJ/mol):

isomer: relative enthalpy (kJ/mol)
- O=C(Br)/C=C/CO: 0.0
- O=C(Br)/C=C\CO: 6.6

C6H8N2O (±1.7 kJ/mol):

- CCc1cc(O)ncn1: 1.3
- CC(=O)[C@]1(C#N)CCN1: 172.4
- c1noc2c1CNCC2: 201.2
- Cc1c(O)ccnc1N: 0.0
- c1nc2c(o1)CNCC2: 104.2
- COCc1ccnnc1: 216.2
- CCOc1cncnc1: 105.7
- c1nc2c(o1)NCCC2: 91.7
- OCNc1cccnc1: 79.8
- C=C(CO)c1cn[nH]c1: 159.4
- c1nc2c(o1)CCNC2: 102.5
- C=Cc1ccoc1NN: 256.1

C14H17N5O2S3 (±4 kJ/mol):

- COCC#C/C(C#N)=C(/c1nnsc1S[C@H](/C=N/O)SC)N(C)C: 619.7
- CSCNc1cc(S[C@H](C=O)c2cc(N)ns2)cc(N)c1C(N)=O: 0.0
- CC(=O)N[C@]1(/N=N/c2cscc2CO)CS[C@@H](Sc2c[nH]cn2)C1: 139.2

C15H13Br (±1.1 kJ/mol):

- Cc1ccc(-c2cccc(/C=C\Br)c2)cc1: 3.7
- Cc1ccc(-c2cccc(/C=C/Br)c2)cc1: 0.0